**Geometry, computed (isolated molecules, Å, at the energy minimum)**

48
C16H28O3S
H -1.580 0.655 2.007
H 0.550 -2.459 -4.956
H -0.711 -3.813 -3.413
O 0.456 0.172 -5.130
C -0.004 -1.949 -4.162
H -1.862 -3.000 -4.469
H 0.564 1.907 0.217
H -1.373 -1.460 -0.508
C 0.291 -0.991 -1.820
H 1.864 -1.585 -0.499
O -1.689 -0.453 -5.064
H -2.577 -2.940 -2.073
C 2.343 0.371 -1.234
H 1.490 0.438 4.121
H 0.541 3.301 4.854
C 1.328 -0.656 -0.729
H 2.988 -0.052 -2.000
H 2.982 0.724 -0.425
H 0.551 1.718 5.642
H -0.639 3.371 7.054
C -1.127 2.949 6.177
H -1.757 2.121 6.494
C -1.139 -2.841 -3.671
C -0.117 1.096 0.483
H 0.767 2.418 2.795
C 0.667 -0.207 0.584
H 1.837 1.237 -1.666
H -0.007 -0.996 0.923
C -0.830 -1.915 -1.336
C -0.536 -0.691 -4.812
C 0.978 -1.631 -3.029
H -2.350 -1.336 -2.742
H -1.419 2.365 1.648
H -0.850 1.012 -0.324
S 1.941 -0.089 1.880
H 0.151 -0.497 3.442
C -0.096 2.472 5.183
C 0.844 0.325 3.251
H -0.165 -0.049 -2.152
H -0.379 -2.838 -0.952
H -1.760 3.712 5.728
H 1.771 -0.993 -3.411
H 1.439 -2.571 -2.709
H 0.027 0.919 -5.566
C -0.855 1.440 1.773
C -1.823 -2.246 -2.447
O -0.783 1.933 4.068
C 0.057 1.601 2.975
SMILES: CCO[C@@H]1CC[C@@H]([C@H](C)[C@@H]2CCC[C@@H](C(=O)O)C2)SC1

48
C16H28O3S
C -0.305 -0.764 -3.137
C -1.926 -0.927 -4.869
H 1.029 -1.051 3.888
C 1.184 -0.474 -3.107
C 1.501 -0.638 1.007
H -2.096 -0.328 -2.040
H 1.774 2.071 2.028
O -1.762 3.430 1.452
C -0.211 1.643 4.233
H -0.681 -1.697 -0.508
H -2.404 -2.644 -6.077
C -0.521 -0.620 -0.600
H 1.880 -2.724 0.515
H -0.894 0.952 -2.032
C 0.768 1.669 1.882
H -1.108 -0.139 0.187
C -0.204 2.355 2.875
H -2.456 -0.215 -5.500
H 0.475 1.931 0.867
H -2.599 -1.210 -4.054
S 1.972 -1.169 -1.641
C -1.521 -2.146 -5.675
H -0.444 -1.851 -3.115
O -0.800 -0.231 -4.358
C 0.787 0.160 2.112
H 1.120 0.751 -0.589
C -1.570 2.349 2.240
C -1.026 -0.132 -1.955
H 1.974 -2.364 2.234
O -2.399 1.480 2.344
H -0.481 2.348 5.019
C 1.420 -0.114 3.491
H 1.922 1.785 4.415
H 1.669 -0.929 -3.969
H -0.979 -2.864 -5.061
H -0.881 -1.850 -6.504
H 2.554 -0.333 1.010
C 0.959 -0.312 -0.394
H 0.098 3.395 2.987
H -0.977 0.866 4.223
H 1.350 0.604 -3.150
H -2.631 3.316 1.046
H 1.205 0.629 5.513
C 1.150 1.015 4.495
C 1.438 -2.134 1.315
H 2.499 -0.249 3.370
H -0.253 -0.180 2.146
H 0.404 -2.460 1.443
SMILES: CCO[C@@H]1CC[C@@H]([C@H](C)[C@H]2CCC[C@H](C(=O)O)C2)SC1